Geometry (calculated, isolated molecules, Å, at the energy minimum)

22
C8H12O2
C -0.9638 1.0107 2.6783
H -0.5876 1.3310 -0.0034
C -0.0303 0.3128 1.7426
H 1.5617 -0.9196 -0.0559
H -2.7653 0.6091 3.7954
H -1.3848 1.8943 2.1972
H 0.3458 0.8490 -2.2455
H -0.4281 1.3349 3.5735
H 0.5617 -0.4134 -4.4869
C 0.0370 0.5530 0.4250
H 0.5969 -0.4689 2.1632
H 1.8783 -1.6836 -4.6709
C 0.9713 0.0820 -1.8012
O -2.9137 -0.2899 2.0047
H 2.5149 -1.3809 -2.2674
C 0.9189 -0.1564 -0.4836
H -1.7035 -0.7898 3.6127
C -2.1057 0.0916 3.1020
C 1.4964 -0.8277 -4.1293
O 2.4750 0.1364 -3.7504
H -2.3293 -0.6254 1.3189
C 1.8543 -0.6492 -2.7193

Structure: OCC/C=C/C=C/[C@H]1CO1